**Geometry (computed, isolated molecules, Å, at the energy minimum)**

23
C10H9ClN2S
C 0.3038 -0.0492 3.6746
C -0.3909 0.0838 2.4815
C 0.2891 0.1657 1.2638
H -1.7312 -1.4660 -4.0096
C 1.6921 -0.1000 3.6518
H 3.4690 -0.0669 2.4570
H -0.2204 -0.1111 4.6167
H -1.4702 0.1281 2.4837
N -2.1256 0.3756 -1.2898
H 2.2284 0.1629 0.3353
Cl 2.5640 -0.2643 5.1388
C 1.6829 0.1092 1.2672
C -0.4528 0.3093 0.0067
C -1.0649 0.6135 -2.1017
C 2.3902 -0.0228 2.4555
H 1.0631 0.7462 -1.5958
N -1.7844 0.1909 -0.0114
H -3.0920 0.3518 -1.5622
C 0.0472 0.5801 -1.2862
H 0.0059 -1.1185 -4.2146
H -1.1419 -0.7329 -5.5138
C -1.0027 -0.7828 -4.4362
S -1.2585 0.8975 -3.8112

Structure: CSc1cc(-c2ccc(Cl)cc2)n[nH]1